**Bonds broken and formed (calculated, isolated molecules, 298.15 K, bond dissociation enthalpies in kJ/mol, machine-learned potential, ±2 kJ/mol)**

CC(=O)CC(=O)N(C)CS(C)=O + N → CN + CN(CS(C)=O)C(=O)CC=O: ΔH 84 kJ/mol
  broken: C-C in CC(=O)CC(=O)N(C)CS(C)=O 362, N-H in N 449
  formed: C-N in CN 352, C-H in CN(CS(C)=O)C(=O)CC=O 375

CC(=O)CC(=O)N(C)C[N+](=O)[O-] + Cl → CC(=O)CC(=O)Cl + CNC[N+](=O)[O-]: ΔH 61 kJ/mol
  broken: C-N in CC(=O)CC(=O)N(C)C[N+](=O)[O-] 402, Cl-H in Cl 431
  formed: C-Cl in CC(=O)CC(=O)Cl 347, N-H in CNC[N+](=O)[O-] 425